Calculated bonds broken and formed (isolated molecules, 298.15 K, bond dissociation enthalpies in kcal/mol, machine-learned potential, ±0.6 kcal/mol):

Nc1cocc1Cc1ccccc1 + N -> NCc1ccccc1 + Nc1ccoc1; broken C-C in Nc1cocc1Cc1ccccc1 99.8, N-H in N 107.2; formed C-N in NCc1ccccc1 73.0, C-H in Nc1ccoc1 120.1; ΔH 207.0 - 193.1 = 13.9 kcal/mol

NC(=O)CC(=O)CC1CC1 + OO -> NC(=O)C(O)C(=O)CC1CC1 + O; broken C-H in NC(=O)CC(=O)CC1CC1 91.4, O-O in OO 50.1; formed C-O in NC(=O)C(O)C(=O)CC1CC1 90.0, H-O in O 118.6; ΔH 141.5 - 208.6 = -67.1 kcal/mol

COC(=O)C1CCCCC1C(C)=O + [H][H] -> CC(=O)C1CCCCC1C=O + CO; broken C-O in COC(=O)C1CCCCC1C(C)=O 101.1, H-H in [H][H] 104.1; formed C-H in CC(=O)C1CCCCC1C=O 90.1, O-H in CO 104.7; ΔH 205.2 - 194.8 = 10.4 kcal/mol